Enthalpies of isomers, calculated (gas phase, 298.15 K):

C5H7ClO (±0.7 kJ/mol)

isomer,ΔH relative to the lowest isomer listed (kJ/mol)
C=C[C@H](O)/C=C/Cl,0
C=C[C@H](O)/C=C\Cl,1

C6H13NO3S (±2 kJ/mol)

isomer,ΔH relative to the lowest isomer listed (kJ/mol)
CCN(C)C(=O)CS(C)(=O)=O,0
CS(=O)(=O)[C@H]1CO[C@@H](CN)C1,51
CN1CCO[C@H](S(C)(=O)=O)C1,102

C7H16N2O (±1.9 kJ/mol)

isomer,ΔH relative to the lowest isomer listed (kJ/mol)
CC(C)(C)[C@H]1OCN[C@@H]1N,0
CCOC1NCCCCN1,37
CN(C)[C@H]1CC[C@@H](CO)N1,39
C[C@H](CNN)[C@H]1CCCO1,114